# Geometry, calculated (isolated molecules, Å, at the energy minimum)

13
C4H4F4O
H 1.290 1.575 0.465
C -0.341 0.212 0.957
H -1.041 -1.551 -0.123
F 0.856 1.222 -2.033
H -0.696 0.882 1.732
C 1.188 0.207 -1.198
O 0.935 -0.376 1.212
H 2.253 0.002 -1.310
F 0.510 -0.893 -1.593
F -2.090 -1.189 1.528
C -1.412 -0.712 0.453
C 0.842 0.622 0.204
F -2.293 -0.002 -0.293

Structure: FC(F)[C@@H]1O[C@@H]1C(F)F

28
C11H14NOP
C 0.272 -0.663 3.088
H 1.311 2.683 1.632
H 0.519 -0.452 4.129
H -0.265 2.088 2.203
C 1.390 -0.826 -1.918
H -0.770 -0.417 2.905
H 0.435 -1.726 2.917
C 0.816 -0.064 0.347
C -2.754 0.686 0.394
C -0.512 0.078 -0.103
C -0.336 -1.036 -3.731
H 2.150 -1.172 -2.603
H -3.291 1.048 1.264
C 1.744 -0.521 -0.599
C -0.870 -0.225 -1.413
H -2.834 1.416 -0.413
N 4.264 -0.870 -0.078
H 0.498 -0.932 -4.422
C 3.132 -0.697 -0.253
O -1.410 0.528 0.811
C 0.076 -0.682 -2.331
H -1.892 -0.106 -1.741
H 1.092 2.292 3.335
H -0.681 -2.070 -3.778
H -3.182 -0.264 0.071
P 1.437 0.298 2.042
H -1.150 -0.399 -4.074
C 0.811 2.003 2.321

Structure: COc1cc(C)cc(C#N)c1P(C)C

23
C8H11NO2S
C 1.184 0.228 0.009
H 0.697 1.768 -1.407
O -2.319 0.457 -0.736
C 2.969 -0.680 -1.437
H -3.663 -0.738 0.401
C 2.344 0.398 -1.996
O -0.448 1.712 0.947
C 0.150 0.431 1.091
S 2.322 -1.060 0.103
H -0.986 -1.133 -1.134
H -1.686 -0.422 1.780
H -3.480 -1.201 -1.368
H 1.538 1.017 2.427
N 0.800 0.325 2.371
H -1.208 1.627 0.357
H 2.612 0.810 -2.956
H 3.788 -1.254 -1.837
C -1.590 -0.723 -0.334
C 1.315 0.918 -1.163
H 0.131 0.540 3.100
C -3.042 -0.754 -0.485
C -0.939 -0.650 1.016
H -0.489 -1.615 1.250

Structure: N[C@](O)(C[C@H]1CO1)c1cccs1